Enthalpies of isomers (computed, gas phase, 298.15 K):

**C7H10O5S (±1 kJ/mol)**

{"isomer": "CC(=O)O[C@@H](C=O)/C=C/S(C)(=O)=O", "delta_h_relative_to_the_lowest_isomer_listed_kj_per_mol": 0.0}
{"isomer": "CC(=O)O[C@@H](C=O)/C=C\\S(C)(=O)=O", "delta_h_relative_to_the_lowest_isomer_listed_kj_per_mol": 3.0}

**C10H22O (±2 kJ/mol)**

{"isomer": "CC(C)C[C@@H](O)CC(C)(C)C", "delta_h_relative_to_the_lowest_isomer_listed_kj_per_mol": 0.0}
{"isomer": "CC(C)(C)COCC(C)(C)C", "delta_h_relative_to_the_lowest_isomer_listed_kj_per_mol": 17.9}
{"isomer": "CC(C)(C)CCCCCCO", "delta_h_relative_to_the_lowest_isomer_listed_kj_per_mol": 18.0}
{"isomer": "CC(C)[C@@H](CO)CC(C)(C)C", "delta_h_relative_to_the_lowest_isomer_listed_kj_per_mol": 18.0}
{"isomer": "CC(C)C[C@@H](CO)C(C)(C)C", "delta_h_relative_to_the_lowest_isomer_listed_kj_per_mol": 23.6}
{"isomer": "COCCCCCC(C)(C)C", "delta_h_relative_to_the_lowest_isomer_listed_kj_per_mol": 55.5}